# Calculated conformers (gas phase, atoms numbered as in the SMILES, hydrogens last, ±0.4 kJ/mol)

## CO[C@@H]1CC[C@@]1(Cl)C(C)(C)C

conformer: shape | relative energy (kJ/mol)
1: C1-O2-C3-C4 -70°; C5-C6-C8-C9 -64° | 0.00
2: C1-O2-C3-C4 -180°; C5-C6-C8-C9 -58° | 1.18
3: C1-O2-C3-C4 -170°; C5-C6-C8-C9 170° | 2.03
4: C1-O2-C3-C4 14°; C5-C6-C8-C9 58° | 6.57
5: C1-O2-C3-C4 -80°; C5-C6-C8-C9 170° | 8.32

## CO[C@@H]1CC[C@]1(Cl)C(C)(C)C

1: C1-O2-C3-C4 -158°; C5-C6-C8-C9 -51° | 0.00
2: C1-O2-C3-C4 -74°; C5-C6-C8-C9 -173° | 1.65
3: C1-O2-C3-C4 -82°; C5-C6-C8-C9 -45° | 9.09
4: C1-O2-C3-C4 -159°; C5-C6-C8-C9 -60° | 16.66

## CO[C@@H]1CC[C@@]1(N)CN[C@@]12CCNC[C@H]1NCC2

1: C1-O2-C3-C4 -74°; C5-C6-N7-H27 -33°; C5-C6-C8-N9 -67°; C6-C8-N9-C10 -171°; C8-N9-C10-C11 61°; N9 on C10 axial; C18 on C10 equatorial; N16 on C15 equatorial | 0.00
2: C1-O2-C3-C4 -170°; C5-C6-N7-H27 -42°; C5-C6-C8-N9 -73°; C6-C8-N9-C10 -165°; C8-N9-C10-C11 80°; N9 on C10 axial; C18 on C10 equatorial; N16 on C15 equatorial | 0.36
3: C1-O2-C3-C4 -71°; C5-C6-N7-H27 -57°; C5-C6-C8-N9 169°; C6-C8-N9-C10 176°; C8-N9-C10-C11 55°; N9 on C10 axial; C18 on C10 equatorial; N16 on C15 equatorial | 1.41
4: C1-O2-C3-C4 -176°; C5-C6-N7-H27 -67°; C5-C6-C8-N9 173°; C6-C8-N9-C10 165°; C8-N9-C10-C11 55°; N9 on C10 axial; C18 on C10 equatorial; N16 on C15 equatorial | 1.92
5: C1-O2-C3-C4 -70°; C5-C6-N7-H27 -144°; C5-C6-C8-N9 -68°; C6-C8-N9-C10 171°; C8-N9-C10-C11 60°; N9 on C10 axial; C18 on C10 equatorial; N16 on C15 equatorial | 6.98

## CO[C@@H]1CC[C@@]1(N)CN[C@]12CCNC[C@H]1NCC2

1: C1-O2-C3-C4 -170°; C5-C6-N7-H27 -148°; C5-C6-C8-N9 -176°; C6-C8-N9-C10 -170°; C8-N9-C10-C11 -50°; N9 on C10 equatorial; C18 on C10 axial; N16 on C15 equatorial | 0.00
2: C1-O2-C3-C4 -70°; C5-C6-N7-H27 96°; C5-C6-C8-N9 -69°; C6-C8-N9-C10 -166°; C8-N9-C10-C11 79°; N9 on C10 equatorial; C18 on C10 axial; N16 on C15 equatorial | 7.38
3: C1-O2-C3-C4 -169°; C5-C6-N7-H27 -85°; C5-C6-C8-N9 174°; C6-C8-N9-C10 176°; C8-N9-C10-C11 61°; N9 on C10 axial; C18 on C10 equatorial; N16 on C15 axial; hydrogen bond N7-H···O2 2.24 Å | 9.54
4: C1-O2-C3-C4 -73°; C5-C6-N7-H27 -142°; C5-C6-C8-N9 178°; C6-C8-N9-C10 -171°; C8-N9-C10-C11 79°; N9 on C10 equatorial; C18 on C10 axial; N16 on C15 equatorial | 9.68
5: C1-O2-C3-C4 -72°; C5-C6-N7-H27 -154°; C5-C6-C8-N9 60°; C6-C8-N9-C10 -157°; C8-N9-C10-C11 79°; N9 on C10 equatorial; C18 on C10 axial; N16 on C15 equatorial | 10.92

## CO[C@@H]1CC[C@]1(N)CN[C@@]12CCNC[C@@H]1NCC2

1: C1-O2-C3-C4 -71°; C5-C6-N7-H27 -172°; C5-C6-C8-N9 -172°; C6-C8-N9-C10 -179°; C8-N9-C10-C11 63°; N9 on C10 equatorial; C18 on C10 axial; N16 on C15 equatorial; hydrogen bond N9-H···O2 2.12 Å | 0.00
2: C1-O2-C3-C4 -71°; C5-C6-N7-H27 -174°; C5-C6-C8-N9 -173°; C6-C8-N9-C10 -166°; C8-N9-C10-C11 180°; N9 on C10 equatorial; C18 on C10 axial; N16 on C15 equatorial; hydrogen bond N9-H···O2 2.17 Å | 5.28
3: C1-O2-C3-C4 -73°; C5-C6-N7-H27 51°; C5-C6-C8-N9 78°; C6-C8-N9-C10 -151°; C8-N9-C10-C11 -50°; N9 on C10 equatorial; C18 on C10 axial; N16 on C15 equatorial | 9.59
4: C1-O2-C3-C4 -175°; C5-C6-N7-H27 49°; C5-C6-C8-N9 66°; C6-C8-N9-C10 165°; C8-N9-C10-C11 60° | 16.70
5: C1-O2-C3-C4 -171°; C5-C6-N7-H27 -64°; C5-C6-C8-N9 179°; C6-C8-N9-C10 161°; C8-N9-C10-C11 51° | 26.47

## CO[C@@H]1CC[C@]1(S)NO

1: C1-O2-C3-C4 -176°; C5-C6-S7-H18 178°; C5-C6-N8-O9 -39°; C6-N8-O9-H20 -89°; hydrogen bond O9-H···O2 2.20 Å | 0.00
2: C1-O2-C3-C4 -171°; C5-C6-S7-H18 -79°; C5-C6-N8-O9 82°; C6-N8-O9-H20 -125° | 1.53
3: C1-O2-C3-C4 -74°; C5-C6-S7-H18 -80°; C5-C6-N8-O9 82°; C6-N8-O9-H20 -125° | 2.31
4: C1-O2-C3-C4 179°; C5-C6-S7-H18 -58°; C5-C6-N8-O9 58°; C6-N8-O9-H20 120° | 6.80
5: C1-O2-C3-C4 -82°; C5-C6-S7-H18 165°; C5-C6-N8-O9 49°; C6-N8-O9-H20 107° | 8.39